Geometry, calculated (gas phase, Å, at the energy minimum)

54
C19H30N4O
H 3.135 3.119 1.165
H -3.129 1.408 2.755
H -3.257 -0.941 2.009
H 0.950 0.446 -2.865
H -1.311 -2.676 -0.546
H 1.132 -2.221 -0.453
C -2.250 0.919 2.325
N 4.796 -0.675 -3.019
O 3.581 2.471 -0.750
N 4.196 -1.860 -2.946
C 3.271 3.510 0.152
H -1.311 -2.205 2.500
H 4.851 1.277 -2.410
H -2.630 -1.008 -1.842
H -4.868 -0.339 -1.147
H -0.502 1.236 -2.308
C 0.436 0.791 -1.967
H -1.942 -0.279 4.083
C 2.558 -0.970 -1.416
C 0.089 -0.428 -1.110
H 2.367 4.049 -0.141
C 3.187 0.263 -1.494
H 0.468 0.262 2.300
C -0.679 -1.516 1.930
H 1.482 2.655 -2.036
C 1.266 1.883 -1.293
C 3.123 -1.996 -2.170
H 2.487 1.105 0.312
C -1.354 0.376 3.433
H -3.593 -2.457 -1.590
H -0.418 -1.132 -1.785
C -1.523 -0.964 0.775
H 0.150 -2.110 1.548
H 0.686 2.342 -0.494
H 1.546 -0.762 0.432
N -3.555 0.317 0.334
C -2.110 -2.113 -0.057
H -4.253 0.936 0.726
H 2.694 -2.991 -2.155
C -0.182 -0.414 2.859
H -0.992 1.196 4.056
C 4.310 0.348 -2.314
H -2.602 -2.809 0.629
C -2.709 -0.200 1.402
C 2.629 1.427 -0.730
H 0.410 -0.848 3.666
H 4.111 4.197 0.143
H -1.479 0.639 -0.422
H -4.792 -1.410 0.261
C -3.126 -1.614 -1.080
N -0.777 0.021 -0.026
H -1.713 1.667 1.740
C -4.195 -0.767 -0.405
C 1.340 -1.156 -0.565
SMILES: CO[C@H]1CC[C@H](N[C@@]23CCCC[C@H]2NCCC3)Cc2cnncc21

54
C19H30N4O
H 3.704 -0.890 0.657
H 4.487 2.771 1.738
C 5.868 0.327 -0.689
C -1.901 -1.822 -0.307
H -3.564 0.271 -3.133
H -3.045 1.112 1.114
H 3.638 1.250 -1.351
C 3.663 1.022 -0.276
C -2.273 0.408 -1.416
H -2.423 1.472 -1.223
H 3.076 -0.951 -0.981
H -2.408 -1.884 -2.941
H 0.376 -0.539 -1.196
N 1.531 4.122 1.732
C 1.591 2.368 0.081
C -1.964 -0.289 -0.087
C 1.631 -0.425 0.530
C -3.282 -1.691 -2.297
C 0.518 0.142 -0.351
H -3.104 -3.284 -1.038
H 1.622 0.115 1.481
H -4.152 -2.143 -2.774
H -1.021 -2.030 -0.939
H -3.701 -0.472 2.931
H -2.661 -2.759 2.952
H 5.629 -0.739 -0.683
H -0.763 -2.351 1.437
H -4.021 -0.237 0.523
C -3.467 -0.192 -2.150
H -0.077 3.640 0.570
H 1.384 -1.464 0.758
N 2.799 3.878 2.059
H -0.543 -0.109 1.370
C -2.879 -0.722 2.258
H 6.877 0.465 -0.313
C 3.463 2.911 1.427
C 0.956 3.392 0.780
H 5.813 0.694 -1.719
H -0.013 2.013 -1.282
C -3.053 0.034 0.943
N -3.122 -2.274 -0.972
H 1.547 1.381 -1.803
H -4.393 -0.001 -1.607
C 2.908 2.114 0.428
C -1.743 -2.578 1.010
C 0.894 1.522 -0.937
C 3.043 -0.383 -0.049
H -3.799 -2.555 1.626
H -1.744 -3.651 0.803
O 5.008 1.065 0.152
H -1.967 -0.401 2.770
H -1.402 0.320 -2.072
N -0.704 0.253 0.442
C -2.835 -2.226 2.016
SMILES: CO[C@H]1CC[C@@H](N[C@]23CCCC[C@H]2NCCC3)Cc2cnncc21

30
C8H16F2N2O2
H 1.669 0.569 -0.899
C -0.682 -0.759 -1.061
H 1.881 0.633 1.546
O -0.687 -2.844 0.002
H 0.147 0.830 1.722
H -1.399 2.610 -0.440
F -2.004 1.118 0.729
O -0.207 1.239 -2.356
H 0.071 -1.196 -1.721
H -1.007 1.075 -2.863
C -0.416 0.745 -1.033
C -0.991 -3.619 1.139
H -1.659 -0.959 -1.501
C 0.740 -1.114 0.974
C -1.603 1.545 -0.494
C -0.575 -1.459 0.287
H 3.048 2.809 -0.575
N 1.080 2.484 -0.216
H -1.409 -1.162 0.931
H -1.921 -3.281 1.606
C 0.922 0.395 1.091
H 1.551 -1.545 0.380
H 0.782 -1.572 1.962
H 0.937 2.852 -1.150
H -0.192 -3.587 1.884
N 2.415 2.767 0.217
H 2.406 3.676 0.656
H -1.113 -4.645 0.802
C 0.884 1.039 -0.286
F -2.666 1.355 -1.335
SMILES: CO[C@H]1CC[C@H](NN)[C@](O)(C(F)F)C1

30
C8H16F2N2O2
C -0.007 1.057 0.759
C -2.592 -1.637 -2.350
H -2.140 -2.625 -2.232
H -1.279 1.635 -0.884
H -2.111 -0.538 -0.126
O -1.035 0.957 1.736
C -0.561 0.850 -0.649
C 0.991 -0.056 1.119
H -1.569 1.756 1.680
H -2.948 -1.537 -3.371
H 1.382 2.645 0.134
H 0.520 -1.663 -1.139
H 3.626 0.662 1.397
F -0.395 3.369 0.704
H 2.561 -0.988 0.273
H 0.255 0.906 -1.371
H -0.800 -2.591 -0.429
F 1.110 2.658 2.106
C 0.610 2.446 0.868
H 0.981 -2.199 1.264
O -1.666 -0.598 -2.132
N 2.141 -0.066 0.218
H -3.441 -1.556 -1.665
C 0.281 -1.402 1.001
C -1.234 -0.505 -0.785
H 1.296 0.106 2.159
C -0.283 -1.631 -0.400
H 3.736 1.034 -0.197
H -0.523 -1.429 1.735
N 3.093 0.937 0.577
SMILES: CO[C@H]1CC[C@@H](NN)[C@@](O)(C(F)F)C1

46
C14H25FN2O4
H 3.340 -1.053 -2.493
C 0.502 0.395 -1.134
O -0.133 -0.069 1.077
C -2.244 0.448 2.948
H 0.121 -1.141 4.184
H -1.386 0.430 4.924
H -0.307 -0.075 -6.061
H 3.167 2.201 -0.233
H 1.905 1.641 0.896
H -2.554 -2.197 0.870
H -0.111 1.192 -3.029
H -1.805 -0.890 -4.208
O 2.784 0.164 -0.282
H -3.863 -1.219 1.553
H 3.606 1.252 1.203
H 0.254 2.256 4.583
H 0.330 1.377 -0.693
C 1.448 -1.040 -3.543
O -0.064 -1.819 -0.343
H -3.214 0.455 3.443
C -0.008 -0.350 3.448
H 1.737 -0.207 -4.187
H -0.212 2.366 2.883
H -0.364 -1.804 -2.672
H 1.627 -1.959 -4.101
C -1.070 0.677 3.911
C -0.041 -0.935 -3.247
N -1.987 -0.866 2.370
C -0.583 -0.948 2.180
C 2.858 1.384 0.427
C -0.568 2.112 3.882
C 2.276 -1.022 -2.263
H 0.963 0.105 3.260
H -2.255 1.227 2.171
H 2.304 1.112 -2.041
C -2.821 -1.208 1.235
H 2.042 -1.890 -1.646
C 2.002 0.232 -1.454
F -1.667 0.352 -2.089
H -1.362 2.812 4.146
H -0.263 -1.954 1.929
H -2.720 -0.493 0.410
O -0.593 0.251 -5.206
C -0.308 0.309 -2.419
C 0.067 -0.640 -0.115
N -0.829 -0.972 -4.476
SMILES: CO[C@H]1CC[C@H](NO)[C@@H](F)[C@H]1C(=O)O[C@H]1C[C@@H](C)CN1C

22
C6H13NO2
C 0.319 1.008 0.963
H 1.013 -2.441 -1.949
H -2.596 0.347 0.694
H 3.248 1.263 0.781
N 1.620 0.347 1.087
H -2.103 -1.333 0.916
C -0.222 1.055 -0.475
H 1.118 -0.688 -2.190
H -0.186 -0.684 2.209
O -0.164 -1.379 -0.699
H 1.512 -0.572 0.666
H -0.910 1.896 -0.586
C -1.016 -0.241 -0.613
H 0.573 1.180 -1.206
H -1.163 0.728 2.555
C -0.704 0.158 1.750
H -0.315 -1.578 -2.754
C 0.442 -1.517 -1.967
H -1.697 -0.239 -1.470
H 0.434 2.008 1.376
O 2.537 1.010 0.190
C -1.739 -0.327 0.721
SMILES: CO[C@H]1CC[C@@H](NO)C1